Calculated positions (Å) and forces (kcal/mol/Å, ±0.2), a distorted molecule. Atoms in the order of the SMILES, hydrogens last

FC(F)[C@@H]1N[C@@H]1C(F)(F)F:

Energy above the relaxed shape: 4.1 kcal/mol

atom x y z Fx Fy Fz
F1 -2.215 1.572 0.942 4.3 2.7 -2.6
C2 -1.124 1.290 0.181 -18.7 -35.7 -8.5
F3 -1.432 1.587 -1.107 1.0 5.2 3.0
C4 -0.881 -0.201 0.273 -36.7 -6.9 15.4
N5 0.062 -0.649 1.308 9.0 6.3 -13.8
C6 0.315 -0.924 -0.111 37.6 29.4 -3.5
C7 1.551 -0.213 -0.697 -17.3 -54.1 11.1
F8 1.517 -0.222 -2.007 -9.6 1.7 -31.9
F9 2.647 -0.901 -0.369 8.9 -4.2 10.7
F10 1.695 1.002 -0.303 3.8 43.0 17.9
H11 -0.299 1.854 0.515 18.0 19.9 6.8
H12 -1.823 -0.771 0.194 11.1 9.6 -2.1
H13 -0.212 -1.495 1.779 -7.8 -2.3 1.7
H14 0.230 -1.912 -0.494 -3.8 -14.4 -4.2